# Reaction thermochemistry, calculated (isolated molecules, 298.15 K, machine-learned potential, ±3 kJ/mol)

reaction: type, reaction enthalpy (kJ/mol), ΔG (kJ/mol)
- COP(=O)(CCCS(C)(=O)=O)OC + chlorine (ClCl) ⇌ COP(=O)(CCCS(C)(=O)=O)OCCl + hydrogen chloride (Cl): chlorination of a saturated carbon, -122.6, -118.6
- COP(=O)(CCCS(C)(=O)=O)OC + water (O) ⇌ methanol (CO) + COP(=O)(O)CCCS(C)(=O)=O: hydrolysis of the phosphate, 0.3, -2.3
- COP(=O)(CCCS(C)(=O)=O)OC + chlorine (ClCl) ⇌ COP(=O)(CC(Cl)CS(C)(=O)=O)OC + hydrogen chloride (Cl): chlorination of a saturated carbon, -113.8, -110.7
- COP(=O)(CCCS(C)(=O)=O)OC + methane (C) ⇌ CCP(=O)(OC)OC + CCS(C)(=O)=O: exchange of groups with methane, 13.8, -3.8
- NS(=O)(=O)C1(B(O)O)CC(NS(=O)(=O)c2ccoc2)OC1F + nitric acid (O[N+](=O)[O-]) ⇌ NS(=O)(=O)C1(B(O)O)CC(NS(=O)(=O)c2cocc2[N+](=O)[O-])OC1F + water (O): nitration of the aromatic ring with nitric acid, -106.8, -96.8
- NS(=O)(=O)C1(B(O)O)CC(NS(=O)(=O)c2ccoc2)OC1F + nitric acid (O[N+](=O)[O-]) ⇌ NS(=O)(=O)C1(B(O)O)CC(NS(=O)(=O)c2coc([N+](=O)[O-])c2)OC1F + water (O): nitration of the aromatic ring with nitric acid, -106.6, -98.4
- NS(=O)(=O)C1(B(O)O)CC(NS(=O)(=O)c2ccoc2)OC1F + chlorine (ClCl) ⇌ NS(=O)(=O)C1(B(O)O)CC(Cl)(NS(=O)(=O)c2ccoc2)OC1F + hydrogen chloride (Cl): chlorination of a saturated carbon, -113.4, -109.2
- NS(=O)(=O)C1(B(O)O)CC(NS(=O)(=O)c2ccoc2)OC1F + chlorine (ClCl) ⇌ NS(=O)(=O)C1(B(O)O)CC(NS(=O)(=O)c2ccoc2Cl)OC1F + hydrogen chloride (Cl): chlorination of the aromatic ring, -103.1, -96.6
- CC(=O)OOC(=O)CCC(=O)O + methane (C) ⇌ acetic acid (CC(=O)O) + CCC(=O)OOC(C)=O: exchange of groups with methane, 10.5, -2.8
- CC(=O)OOC(=O)CCC(=O)O ⇌ CCC(=O)OOC(C)=O + carbon dioxide (O=C=O): loss of carbon dioxide, -27.6, -74.3
- CC(=O)OOC(=O)CCC(=O)O + hydrogen ([H][H]) ⇌ acetic acid (CC(=O)O) + O=C(O)CCC(=O)O: reduction of the peroxide with hydrogen, -334.7, -349.6
- CC(=O)OOC(=O)CCC(=O)O + chlorine (ClCl) ⇌ CC(=O)OOC(=O)CC(Cl)C(=O)O + hydrogen chloride (Cl): chlorination of a saturated carbon, -98.4, -96.0